**Reaction enthalpies from bond strengths, calculated (gas phase, 298.15 K, bond dissociation enthalpies in kJ/mol, machine-learned potential, ±1.9 kJ/mol)**

O=CC(=O)O + hydrogen ([H][H]) → formaldehyde (C=O) + formic acid (O=CO)
Broken: C-C in O=CC(=O)O 328.9, H-H in hydrogen ([H][H]) 435.4
Formed: C-H in formaldehyde (C=O) 368.5, C-H in formic acid (O=CO) 411.6
ΔH = 764.3 - 780.1 = -15.8 kJ/mol

CSc1csc(S)n1 + hydrogen ([H][H]) → hydrogen sulfide (S) + CSc1cscn1
Broken: S-C in CSc1csc(S)n1 362.3, H-H in hydrogen ([H][H]) 435.4
Formed: S-H in hydrogen sulfide (S) 380.5, C-H in CSc1cscn1 465.7
ΔH = 797.7 - 846.2 = -48.5 kJ/mol

C#CCC(=O)Nc1cccc(C(=O)O)c1 + hydrogen chloride (Cl) → C#CCC(=O)Nc1cc(Cl)cc(C(=O)O)c1 + hydrogen ([H][H])
Broken: C-H in C#CCC(=O)Nc1cccc(C(=O)O)c1 472.9, Cl-H in hydrogen chloride (Cl) 431.1
Formed: C-Cl in C#CCC(=O)Nc1cc(Cl)cc(C(=O)O)c1 403.3, H-H in hydrogen ([H][H]) 435.4
ΔH = 904.0 - 838.7 = 65.3 kJ/mol